## Reaction energies (computed, gas phase, 298.15 K, ±3 kJ/mol)

reaction: type, reaction enthalpy (kJ/mol), ΔG (kJ/mol)
C=CC(O)CC(=O)CBr + 1,3-butadiene (C=CC=C) ⇌ O=C(CBr)CC(O)C1CC=CCC1: Diels-Alder reaction with 1,3-butadiene, -167, -104
COc1cc(C(C)(C)C)[nH]n1 + chlorine (ClCl) ⇌ COc1n[nH]c(C(C)(C)C)c1Cl + hydrogen chloride (Cl): chlorination of the aromatic ring, -108, -105
CSC1CCC(OC(C)=O)C1 + chlorine (ClCl) ⇌ CC(=O)OC1CCC(SCCl)C1 + hydrogen chloride (Cl): chlorination of a saturated carbon, -114, -113
COC(=O)CN(C=O)CF + chlorine (ClCl) ⇌ O=CN(CF)CC(=O)OCCl + hydrogen chloride (Cl): chlorination of a saturated carbon, -106, -103
Brc1cncc(Br)c1 + nitric acid (O[N+](=O)[O-]) ⇌ O=[N+]([O-])c1ncc(Br)cc1Br + water (O): nitration of the aromatic ring with nitric acid, -93, -90
N#Cc1csc(S)n1 + water (O) ⇌ NC(=O)c1csc(S)n1: addition of water to the C≡N bond, -100, -53
C=Cc1c(Br)cccc1-c1ccccc1 + chlorine (ClCl) ⇌ C=Cc1c(Br)cccc1-c1cccc(Cl)c1 + hydrogen chloride (Cl): chlorination of the aromatic ring, -123, -120
OCC(Cl)C1CCC1 + methane (C) ⇌ ethanol (CCO) + chloromethylcyclobutane (ClCC1CCC1): exchange of groups with methane, 29, 19
CCOC(=O)C=Cc1ccccc1 + water (O) ⇌ CCOC(=O)CC(O)c1ccccc1: addition of water to the C=C bond, -34, 16
c1onc2c1NCO2 + chlorine (ClCl) ⇌ Clc1onc2c1NCO2 + hydrogen chloride (Cl): chlorination of the aromatic ring, -108, -106
C=C(C)CC(=O)CO + bromine (BrBr) ⇌ CC(Br)(CBr)CC(=O)CO: addition of bromine to the C=C bond, -121, -69
Brc1ccc(-c2ccccc2)cc1 + chlorine (ClCl) ⇌ Clc1cccc(-c2ccc(Br)cc2)c1 + hydrogen chloride (Cl): chlorination of the aromatic ring, -123, -122